## Conformers (calculated, gas phase, atoms numbered as in the SMILES, hydrogens last, from a machine-learned potential, ±0.4 kJ/mol)

### O=Cc1nc[nH]c1CC(=O)c1ncc2ncncc2n1

conformer,shape,energy above the lowest (kJ/mol)
1,O1-C2-C3-N4 180°; N6-C7-C8-C9 0°; C7-C8-C9-O10 0°; C8-C9-C11-N12 -180°; hydrogen bond N6-H···O10 2.03 Å,0.00
2,O1-C2-C3-N4 180°; N6-C7-C8-C9 0°; C7-C8-C9-O10 0°; C8-C9-C11-N12 -1°; hydrogen bond N6-H···O10 2.03 Å,1.78
3,O1-C2-C3-N4 -180°; N6-C7-C8-C9 -16°; C7-C8-C9-O10 10°; C8-C9-C11-N12 -18°; hydrogen bond N6-H···O10 2.06 Å,2.04
4,O1-C2-C3-N4 -180°; N6-C7-C8-C9 -57°; C7-C8-C9-O10 82°; C8-C9-C11-N12 -179°,5.15

### CON(NC(C)=O)C(=O)O

conformer,shape,energy above the lowest (kJ/mol)
1,C1-O2-N3-N4 -90°; O2-N3-N4-C5 112°; N3-N4-C5-C6 162°; O2-N3-C8-O9 154°; N3-C8-O10-H18 11°; hydrogen bond O10-H···O2 1.91 Å,0.00
2,C1-O2-N3-N4 85°; O2-N3-N4-C5 -131°; N3-N4-C5-C6 13°; O2-N3-C8-O9 -158°; N3-C8-O10-H18 -11°; hydrogen bond O10-H···O2 1.90 Å,1.03
3,C1-O2-N3-N4 -111°; O2-N3-N4-C5 105°; N3-N4-C5-C6 166°; O2-N3-C8-O9 149°; N3-C8-O10-H18 -177°,3.90
4,C1-O2-N3-N4 107°; O2-N3-N4-C5 80°; N3-N4-C5-C6 170°; O2-N3-C8-O9 -161°; N3-C8-O10-H18 175°,6.05
5,C1-O2-N3-N4 -137°; O2-N3-N4-C5 94°; N3-N4-C5-C6 15°; O2-N3-C8-O9 -23°; N3-C8-O10-H18 174°,7.29

### CN(/C=C/P(C)C)CCN

conformer,shape,energy above the lowest (kJ/mol)
1,C1-N2-C3-C4 6°; C3-C4-P5-C6 135°; C1-N2-C8-C9 65°; N2-C8-C9-N10 59°; C8-C9-N10-H26 61°,0.00
2,C1-N2-C3-C4 3°; C3-C4-P5-C6 132°; C1-N2-C8-C9 90°; N2-C8-C9-N10 -61°; C8-C9-N10-H26 -171°,3.57
3,C1-N2-C3-C4 -161°; C3-C4-P5-C6 -132°; C1-N2-C8-C9 -122°; N2-C8-C9-N10 59°; C8-C9-N10-H26 -66°,3.83
4,C1-N2-C3-C4 -156°; C3-C4-P5-C6 -130°; C1-N2-C8-C9 -128°; N2-C8-C9-N10 60°; C8-C9-N10-H26 61°,6.42
5,C1-N2-C3-C4 -168°; C3-C4-P5-C6 129°; C1-N2-C8-C9 -113°; N2-C8-C9-N10 -176°; C8-C9-N10-H26 -173°,8.87

### CN(/C=C\P(C)C)CCN

conformer,shape,energy above the lowest (kJ/mol)
1,C1-N2-C3-C4 2°; C3-C4-P5-C6 125°; C1-N2-C8-C9 69°; N2-C8-C9-N10 64°; C8-C9-N10-H26 -63°,0.00
2,C1-N2-C3-C4 -3°; C3-C4-P5-C6 133°; C1-N2-C8-C9 -68°; N2-C8-C9-N10 -61°; C8-C9-N10-H26 56°,1.23
3,C1-N2-C3-C4 170°; C3-C4-P5-C6 118°; C1-N2-C8-C9 -69°; N2-C8-C9-N10 -58°; C8-C9-N10-H26 56°,4.10
4,C1-N2-C3-C4 -2°; C3-C4-P5-C6 127°; C1-N2-C8-C9 90°; N2-C8-C9-N10 -63°; C8-C9-N10-H26 -175°,4.72
5,C1-N2-C3-C4 -5°; C3-C4-P5-C6 134°; C1-N2-C8-C9 -71°; N2-C8-C9-N10 180°; C8-C9-N10-H26 -171°,5.46

### Nc1nnn(C(=O)c2nsnc2/C=N/O)n1

conformer,shape,energy above the lowest (kJ/mol)
1,H17-N1-C2-N3 159°; N4-N5-C6-O7 -176°; N5-C6-C8-N9 -110°; N11-C12-C13-N14 -173°; C13-N14-O15-H20 -179°,0.00
2,H17-N1-C2-N3 -161°; N4-N5-C6-O7 -177°; N5-C6-C8-N9 -109°; N11-C12-C13-N14 -172°; C13-N14-O15-H20 -178°,0.89
3,H17-N1-C2-N3 159°; N4-N5-C6-O7 -11°; N5-C6-C8-N9 111°; N11-C12-C13-N14 172°; C13-N14-O15-H20 179°,3.10
4,H17-N1-C2-N3 159°; N4-N5-C6-O7 11°; N5-C6-C8-N9 -111°; N11-C12-C13-N14 -172°; C13-N14-O15-H20 -178°,3.55
5,H17-N1-C2-N3 24°; N4-N5-C6-O7 159°; N5-C6-C8-N9 -40°; N11-C12-C13-N14 2°; C13-N14-O15-H20 180°,13.24

### Nc1nnn(C(=O)c2nsnc2/C=N\O)n1

conformer,shape,energy above the lowest (kJ/mol)
1,H17-N1-C2-N3 159°; N4-N5-C6-O7 -169°; N5-C6-C8-N9 -128°; N11-C12-C13-N14 -145°; C13-N14-O15-H20 -179°,0.00
2,H17-N1-C2-N3 -160°; N4-N5-C6-O7 -171°; N5-C6-C8-N9 61°; N11-C12-C13-N14 -144°; C13-N14-O15-H20 -179°,3.03
3,H17-N1-C2-N3 -24°; N4-N5-C6-O7 169°; N5-C6-C8-N9 -60°; N11-C12-C13-N14 143°; C13-N14-O15-H20 179°,3.66
4,H17-N1-C2-N3 159°; N4-N5-C6-O7 -13°; N5-C6-C8-N9 126°; N11-C12-C13-N14 148°; C13-N14-O15-H20 179°,4.13
5,H17-N1-C2-N3 24°; N4-N5-C6-O7 6°; N5-C6-C8-N9 61°; N11-C12-C13-N14 -144°; C13-N14-O15-H20 -178°,6.72